# Calculated reaction enthalpies from bond strengths (isolated molecules, 298.15 K, bond dissociation enthalpies in kcal/mol, ±0.6 kcal/mol)

Nc1ccc(C=CCO)cc1 + hydrogen fluoride (F) → Nc1ccc(C=CF)cc1 + methanol (CO): ΔH 14.6 kcal/mol
  broken: C-C in Nc1ccc(C=CCO)cc1 97.9, F-H in hydrogen fluoride (F) 136.3
  formed: C-F in Nc1ccc(C=CF)cc1 123.6, C-H in methanol (CO) 96.0

Nc1ccc(CC=CCCl)cc1 + ammonia (N) → Nc1ccc(N)cc1 + CC=CCCl: ΔH 6.1 kcal/mol
  broken: C-C in Nc1ccc(CC=CCCl)cc1 88.9, N-H in ammonia (N) 107.2
  formed: C-N in Nc1ccc(N)cc1 102.8, C-H in CC=CCCl 87.2

O=C(O)C=CCC(=O)O + ammonia (N) → NC=CC(=O)O + acetic acid (CC(=O)O): ΔH -5.9 kcal/mol
  broken: C-C in O=C(O)C=CCC(=O)O 97.9, N-H in ammonia (N) 107.2
  formed: C-N in NC=CC(=O)O 112.4, C-H in acetic acid (CC(=O)O) 98.6

O=C(O)C=CCc1ccncc1 + hydrogen chloride (Cl) → O=C(O)C=CCCl + pyridine (c1ccncc1): ΔH 10.5 kcal/mol
  broken: C-C in O=C(O)C=CCc1ccncc1 86.1, Cl-H in hydrogen chloride (Cl) 103.0
  formed: C-Cl in O=C(O)C=CCCl 66.7, C-H in pyridine (c1ccncc1) 111.9

O=C(O)CC=CCCc1ccccc1 + hydrogen fluoride (F) → FC=CCCc1ccccc1 + acetic acid (CC(=O)O): ΔH 11.4 kcal/mol
  broken: C-C in O=C(O)CC=CCCc1ccccc1 97.9, F-H in hydrogen fluoride (F) 136.3
  formed: C-F in FC=CCCc1ccccc1 124.2, C-H in acetic acid (CC(=O)O) 98.6